A relaxed molecule, computed positions (Å). Atoms in the order of the SMILES, hydrogens last

atom x y z
N1 1.643 0.831 0.484
C2 0.441 0.435 -0.083
C3 -0.250 -0.670 0.231
P4 -1.804 -1.167 -0.551
H5 2.152 0.106 0.960
H6 2.235 1.384 -0.111
H7 0.040 1.142 -0.799
H8 0.175 -1.370 0.943
H9 -2.729 -0.614 0.369
H10 -1.905 -0.076 -1.444

Bonds of each atom but hydrogen, with their lengths:
N1: C2 1.387, H5 1.006, H6 1.005
C2: N1 1.387, C3 1.341, H7 1.083
C3: C2 1.341, P4 1.809, H8 1.085
P4: C3 1.809, H9 1.417, H10 1.413

Double bond: C2=C3

SMILES: N/C=C/P